# Computed geometry of O=C[C@H](/C=C\C1CCC1)[N+](=O)[O-], C8H11NO3 (gas phase, Å, at the energy minimum)

Rotational constants (GHz): 1.826, 0.476, 0.432

23
O=C[C@H](/C=C\C1CCC1)[N+](=O)[O-]
H -2.413 -0.365 1.872
C -0.457 0.220 0.881
O 0.936 1.596 -2.084
H 1.000 -1.312 1.427
H 2.179 0.195 -2.855
H 0.322 2.345 0.979
C 0.066 1.492 1.602
H -2.007 2.118 1.901
C 1.241 0.463 -2.345
H -1.206 1.809 3.452
C 0.521 -0.851 0.569
H -0.944 -0.601 2.840
O -0.634 -2.040 -3.554
H -0.670 -0.382 -1.854
C 0.361 -0.710 -1.922
C -1.251 1.519 2.406
O 1.511 -2.219 -3.252
C 0.895 -1.281 -0.640
N 0.411 -1.751 -2.996
H 0.912 1.245 2.243
H -1.021 0.526 -0.000
C -1.417 0.020 2.079
H 1.662 -2.036 -0.750